Distorted molecules: computed positions (Å) and forces (eV/Å, ±0.009); atoms in the order of the SMILES, hydrogens last

Clc1ccc(N2CCN=N2)cc1:

Energy above the relaxed shape: 0.53 eV

atom  x (Å)  y (Å)  z (Å)  Fx (eV/Å)  Fy (eV/Å)  Fz (eV/Å)
Cl1   2.85   0.20   -3.92  -0.42      -0.06      0.70
C2    1.88   0.12   -2.42  0.67       0.81       -2.83
C3    2.29   -0.71  -1.43  1.76       -0.57      -1.15
C4    1.58   -0.74  -0.30  1.25       -2.94      3.65
C5    0.44   -0.05  -0.13  -3.32      2.02       1.01
N6    -0.37  -0.06  1.08   2.73       -0.01      -2.08
C7    -1.70  0.44   1.17   0.14       0.07       1.29
C8    -2.06  -0.17  2.55   -1.00      -0.15      -1.74
N9    -1.11  -1.26  2.70   0.85       -0.74      0.04
N10   -0.16  -1.14  1.87   -1.65      -0.04      1.31
C11   0.02   0.78   -1.15  -0.75      1.37       -1.39
C12   0.75   0.89   -2.36  -0.33      -0.57      1.84
H13   3.19   -1.32  -1.54  -0.29      0.27       0.00
H14   1.93   -1.42  0.52   -0.45      0.74       -0.79
H15   -1.73  1.53   1.19   0.01       0.12       -0.10
H16   -2.29  0.07   0.36   -0.68      -0.27      -0.64
H17   -1.94  0.53   3.33   0.36       0.68       0.89
H18   -3.11  -0.50  2.57   0.56       -0.24      0.12
H19   -0.88  1.42   -1.08  0.65       -0.67      0.20
H20   0.44   1.55   -3.14  -0.08      0.18       -0.34

C=C(CO/C=C/CN)C(F)F:

Energy above the relaxed shape: 0.34 eV

atom  x (Å)  y (Å)  z (Å)  Fx (eV/Å)  Fy (eV/Å)  Fz (eV/Å)
C1    0.70   1.95   -0.76  -0.02      0.00       0.02
C2    -0.55  1.54   -0.94  0.07       0.03       0.12
C3    -1.49  1.14   0.17   0.67       -0.73      0.59
O4    -0.79  0.95   1.44   -3.68      5.58       -1.87
C5    -0.16  -0.10  1.67   2.36       -4.11      0.64
C6    0.07   -1.13  0.85   0.27       -0.49      0.07
C7    0.85   -2.32  1.31   -0.09      0.03       -0.07
N8    2.04   -2.48  0.47   0.07       -0.06      0.01
C9    -1.12  1.47   -2.32  -0.04      -0.05      -0.06
F10   -2.28  2.20   -2.39  0.01       0.00       0.02
F11   -1.46  0.19   -2.63  0.01       0.03       0.02
H12   1.13   1.99   0.23   0.02       -0.01      -0.01
H13   1.31   2.24   -1.60  0.00       -0.01      0.00
H14   -2.25  1.90   0.29   0.19       -0.01      0.42
H15   -1.98  0.20   -0.08  0.00       0.04       -0.03
H16   0.22   -0.09  2.69   0.17       -0.25      0.11
H17   -0.26  -1.12  -0.18  -0.01      0.02       -0.01
H18   0.24   -3.22  1.19   0.03       -0.03      0.00
H19   1.06   -2.22  2.38   0.00       0.01       -0.01
H20   2.66   -1.69  0.60   -0.02      0.00       0.00
H21   2.55   -3.31  0.74   0.00       0.00       -0.01
H22   -0.44  1.84   -3.08  -0.01      0.00       0.03

NC(=O)CC(=O)[C@@H](O)S:

Energy above the relaxed shape: 1.15 eV

atom  x (Å)  y (Å)  z (Å)  Fx (eV/Å)  Fy (eV/Å)  Fz (eV/Å)
N1    -2.04  1.14   -1.46  -5.72      -2.51      3.21
C2    -1.49  0.78   -0.28  -1.14      0.13       -0.41
O3    -2.15  0.21   0.58   0.98       0.36       -0.07
C4    0.00   1.10   -0.18  -1.70      -2.32      3.33
C5    0.61   -0.28  -0.20  4.55       -0.16      -3.56
O6    1.32   -0.65  -1.22  -3.01      1.15       3.41
C7    0.70   -1.12  1.02   1.65       -2.03      -0.67
O8    1.04   -2.50  0.69   0.09       1.78       -1.24
S9    1.92   -0.44  2.19   1.14       0.23       -1.31
H10   -1.53  1.46   -2.17  2.19       1.52       -3.50
H11   -3.11  0.82   -1.57  3.50       1.10       0.09
H12   0.39   1.65   -0.95  0.89       1.53       -2.08
H13   0.11   1.60   0.81   0.25       -0.46      -0.78
H14   -0.20  -1.06  1.55   -1.67      -0.31      0.94
H15   1.49   -2.42  -0.20  -0.85      -0.06      1.56
H16   2.98   -0.46  1.26   -1.16      0.04       1.08

C/C(=C\C1CC1)CN:

Energy above the relaxed shape: 1.56 eV

atom  x (Å)  y (Å)  z (Å)  Fx (eV/Å)  Fy (eV/Å)  Fz (eV/Å)
C1    1.12   -0.62  -1.35  -4.96      4.91       0.55
C2    0.86   -0.07  0.12   6.51       0.05       -5.29
C3    -0.18  -0.28  0.79   -5.14      -1.25      3.68
C4    -1.41  -1.07  0.34   0.11       2.80       0.90
C5    -2.30  -0.36  -0.66  -1.73      -3.95      0.58
C6    -2.78  -0.53  0.79   0.44       0.89       0.12
C7    2.09   0.68   0.66   -2.90      -1.14      2.13
N8    2.33   1.83   -0.07  0.37       6.13       -1.13
H9    1.52   0.22   -1.96  -0.14      -0.59      0.41
H10   0.14   -0.93  -1.80  1.04       0.33       0.44
H11   1.72   -1.39  -1.40  3.22       -3.82      0.14
H12   -0.16  0.07   1.82   -0.34      -0.02      -0.23
H13   -1.27  -2.10  0.40   -0.07      -1.33      -0.52
H14   -2.81  -1.05  -1.39  0.49       0.94       0.77
H15   -2.05  0.55   -1.03  0.78       2.05       -0.63
H16   -2.78  0.38   1.47   0.03       -1.28      -1.06
H17   -3.61  -1.24  0.97   0.67       0.42       -0.11
H18   2.95   0.10   0.55   1.42       -1.48      0.04
H19   1.89   0.84   1.73   0.27       -0.11      -0.12
H20   1.51   2.57   0.01   2.48       -2.17      -0.06
H21   3.26   2.34   0.21   -2.55      -1.37      -0.60